## Computed tautomers (isolated molecules, 298.15 K, machine-learned potential, ±0.4 kcal/mol)

tautomer A        tautomer B        ΔH (A to B) (kcal/mol)  ΔG (A to B) (kcal/mol)
CS(=O)C(=O)C1CO1  CS(=O)C(O)=C1CO1  16.3                    16.2